**Reaction thermochemistry, computed (gas phase, 298.15 K, ±0.4 to 1.1 kcal/mol)**

| reaction | type | ΔH (kcal/mol) | Gibbs energy of reaction (kcal/mol) |
| --- | --- | --- | --- |
| CC(C)(C)N1CC(CN)CC1=O + methane, C ⇌ CC1CC(=O)N(C(C)(C)C)C1 + methylamine, CN | exchange of groups with methane | 5.2 | 3.2 |
| CC(C)(C)N1CC(CN)CC1=O + chlorine, ClCl ⇌ CC(C)(CCl)N1CC(CN)CC1=O + hydrogen chloride, Cl | chlorination of a saturated carbon | -29.5 | -28.8 |
| CC(C)(C)N1CC(CN)CC1=O + chlorine, ClCl ⇌ CC(C)(C)N1C(=O)CC(CN)C1Cl + hydrogen chloride, Cl | chlorination of a saturated carbon | -35.0 | -34.1 |
| O=[N+]([O-])OCCC(F)(F)F + methane, C ⇌ CCC(F)(F)F + methyl nitrate, CO[N+](=O)[O-] | exchange of groups with methane | 1.7 | -0.5 |
| O=[N+]([O-])OCCC(F)(F)F + methane, C ⇌ CC(F)(F)F + ethyl nitrate, CCO[N+](=O)[O-] | exchange of groups with methane | -1.6 | -3.1 |
| O=[N+]([O-])OCCC(F)(F)F + chlorine, ClCl ⇌ O=[N+]([O-])OCC(Cl)C(F)(F)F + hydrogen chloride, Cl | chlorination of a saturated carbon | -23.3 | -22.5 |
| O=[N+]([O-])OCCC(F)(F)F + chlorine, ClCl ⇌ O=[N+]([O-])OC(Cl)CC(F)(F)F + hydrogen chloride, Cl | chlorination of a saturated carbon | -27.5 | -26.8 |
| O=[N+]([O-])OCCC(F)(F)F + water, O ⇌ OCCC(F)(F)F + nitric acid, O[N+](=O)[O-] | hydrolysis of the nitrate | 3.9 | 2.5 |
| NCc1ncc(S)cn1 + nitric acid, O[N+](=O)[O-] ⇌ NCc1ncc(S)c([N+](=O)[O-])n1 + water, O | nitration of the aromatic ring with nitric acid | -25.9 | -23.8 |
| NCc1ncc(S)cn1 + methane, C ⇌ methylamine, CN + Cc1ncc(S)cn1 | exchange of groups with methane | 4.1 | 1.8 |
| NCc1ncc(S)cn1 + chlorine, ClCl ⇌ NCc1ncc(S)c(Cl)n1 + hydrogen chloride, Cl | chlorination of the aromatic ring | -31.3 | -30.3 |
| NCc1ncc(S)cn1 + chlorine, ClCl ⇌ NC(Cl)c1ncc(S)cn1 + hydrogen chloride, Cl | chlorination of a saturated carbon | -34.1 | -33.0 |
| NCCCP(=O)(O)O + methane, C ⇌ CCCN + methylphosphonic acid, CP(=O)(O)O | exchange of groups with methane | 7.8 | 3.6 |
| NCCCP(=O)(O)O + chlorine, ClCl ⇌ NCC(Cl)CP(=O)(O)O + hydrogen chloride, Cl | chlorination of a saturated carbon | -28.3 | -27.7 |
| NCCCP(=O)(O)O + chlorine, ClCl ⇌ NCCC(Cl)P(=O)(O)O + hydrogen chloride, Cl | chlorination of a saturated carbon | -24.7 | -23.8 |
| NCCCP(=O)(O)O + methane, C ⇌ CCCP(=O)(O)O + methylamine, CN | exchange of groups with methane | 10.8 | 6.6 |
| CC(N)CC(F)(F)F + chlorine, ClCl ⇌ NC(CCl)CC(F)(F)F + hydrogen chloride, Cl | chlorination of a saturated carbon | -28.1 | -27.5 |
| CC(N)CC(F)(F)F + methane, C ⇌ CCC(F)(F)F + ethylamine, CCN | exchange of groups with methane | 5.0 | 2.6 |
| CC(N)CC(F)(F)F + methane, C ⇌ CC(C)N + CC(F)(F)F | exchange of groups with methane | 1.4 | -0.2 |
| CC(N)CC(F)(F)F + chlorine, ClCl ⇌ CC(N)(Cl)CC(F)(F)F + hydrogen chloride, Cl | chlorination of a saturated carbon | -33.1 | -32.2 |
| O=Cc1ccccc1Br + methane, C ⇌ formaldehyde, C=O + Cc1ccccc1Br | exchange of groups with methane | 9.5 | 8.2 |
| O=Cc1ccccc1Br + methylamine, CN ⇌ CN=Cc1ccccc1Br + water, O | imine formation with methylamine | -6.2 | -5.0 |
| O=Cc1ccccc1Br + methanol, CO ⇌ COC(O)c1ccccc1Br | addition of methanol to the carbonyl group | -9.0 | 3.7 |
| O=Cc1ccccc1Br + nitric acid, O[N+](=O)[O-] ⇌ O=Cc1cccc([N+](=O)[O-])c1Br + water, O | nitration of the aromatic ring with nitric acid | -21.4 | -20.3 |
| O=Cc1ccccc1Br + hydrogen cyanide, C#N ⇌ N#CC(O)c1ccccc1Br | addition of hydrogen cyanide to the carbonyl group | -9.9 | 1.5 |
| O=Cc1ccccc1Br + nitric acid, O[N+](=O)[O-] ⇌ O=Cc1ccc([N+](=O)[O-])cc1Br + water, O | nitration of the aromatic ring with nitric acid | -27.5 | -26.2 |
| O=Cc1ccccc1Br + chlorine, ClCl ⇌ O=Cc1c(Cl)cccc1Br + hydrogen chloride, Cl | chlorination of the aromatic ring | -23.1 | -22.7 |
| O=Cc1ccccc1Br + water, O ⇌ OC(O)c1ccccc1Br | hydration of the carbonyl group | -4.1 | 7.3 |
| C#CCOCF + methane, C ⇌ propyne, C#CC + COCF | exchange of groups with methane | 1.2 | 0.0 |
| C#CCOCF + hydrogen, [H][H] ⇌ C=CCOCF | hydrogenation of the C#C bond to C=C | -42.1 | -33.2 |
| C#CCOCF + methane, C ⇌ acetylene, C#C + CCOCF | exchange of groups with methane | 3.2 | 3.1 |
| C#CCOCF + chlorine, ClCl ⇌ C#CCOC(F)Cl + hydrogen chloride, Cl | chlorination of a saturated carbon | -30.3 | -29.7 |
| C#CCOCF + chlorine, ClCl ⇌ C#CC(Cl)OCF + hydrogen chloride, Cl | chlorination of a saturated carbon | -27.7 | -27.1 |
| O=C(CC=CCCO)c1nc(B(O)O)c2sc(Br)nc2n1 + chlorine, ClCl ⇌ O=C(CC=CCC(O)Cl)c1nc(B(O)O)c2sc(Br)nc2n1 + hydrogen chloride, Cl | chlorination of a saturated carbon | -36.7 | -35.7 |
| O=C(CC=CCCO)c1nc(B(O)O)c2sc(Br)nc2n1 + water, O ⇌ O=C(CC(O)CCCO)c1nc(B(O)O)c2sc(Br)nc2n1 | addition of water to the C=C bond | -12.1 | -1.6 |
| O=C(CC=CCCO)c1nc(B(O)O)c2sc(Br)nc2n1 + hydrogen chloride, Cl ⇌ O=C(CC(Cl)CCCO)c1nc(B(O)O)c2sc(Br)nc2n1 | addition of hydrogen chloride to the C=C bond | -15.5 | -5.1 |
| O=C(CC=CCCO)c1nc(B(O)O)c2sc(Br)nc2n1 + hydrogen, [H][H] ⇌ OCCC=CCC(O)c1nc(B(O)O)c2sc(Br)nc2n1 | hydrogenation of the C=O bond | -23.0 | -13.8 |
| O=C(CC=CCCO)c1nc(B(O)O)c2sc(Br)nc2n1 + methanol, CO ⇌ COC(O)(CC=CCCO)c1nc(B(O)O)c2sc(Br)nc2n1 | addition of methanol to the carbonyl group | -12.4 | 0.4 |
| O=C(CC=CCCO)c1nc(B(O)O)c2sc(Br)nc2n1 + hydrogen bromide, Br ⇌ O=C(CCC(Br)CCO)c1nc(B(O)O)c2sc(Br)nc2n1 | addition of hydrogen bromide to the C=C bond | -17.6 | -7.0 |
| O=C(CC=CCCO)c1nc(B(O)O)c2sc(Br)nc2n1 + chlorine, ClCl ⇌ O=C(CC=CC(Cl)CO)c1nc(B(O)O)c2sc(Br)nc2n1 + hydrogen chloride, Cl | chlorination of a saturated carbon | -30.0 | -29.7 |
| O=C(CC=CCCO)c1nc(B(O)O)c2sc(Br)nc2n1 + hydrogen bromide, Br ⇌ O=C(CC(Br)CCCO)c1nc(B(O)O)c2sc(Br)nc2n1 | addition of hydrogen bromide to the C=C bond | -18.3 | -6.7 |